# Dog cut from zinc sulfide, Zn17S17, calculated

Root-mean-square spreads of the atoms along three axes (Å): as cut 6.1 × 2.8 × 1.5, relaxed 3.4 × 2.4 × 1.6

Energy released: 31.9 eV, ±2%

* * *

# Pyramid cut from silver, Ag22, heated, 1.5 ps at each temperature

| temperature (K) | bonds left from before heating | pieces | outcome |
| --- | --- | --- | --- |
| 300 | 100% | 1 | bends but holds |
| 700 | 96% | 1 | bends but holds |
| 1100 | 79% | 1 | rearranges |
| 1600 | 51% | 1 | loses its order and draws into a ball |
| 2200 | 47% | 1 | loses its order and draws into a ball |

Relaxed (Å):
Ag (-4.48, -4.00, 4.12); Ag (-3.30, -2.25, 2.31); Ag (-3.14, 0.16, 3.59); Ag (-2.85, 2.24, 1.87); Ag (-2.03, -4.63, 3.16); Ag (-2.38, -2.44, 4.90); Ag (-1.71, -0.21, 1.26); Ag (-1.84, 0.16, 5.96); Ag (-1.04, 2.03, 4.07); Ag (-1.16, 4.34, 2.49); Ag (0.28, -3.58, 4.07); Ag (-0.61, -2.73, 1.62); Ag (0.00, -1.90, 6.23); Ag (-0.45, -0.78, 3.72); Ag (-0.08, 2.00, 1.47); Ag (2.10, -2.81, 2.03); Ag (2.16, -1.54, 4.55); Ag (1.06, -0.44, 1.16); Ag (1.59, 1.04, 3.73); Ag (1.36, 3.70, 3.12); Ag (3.53, -0.48, 2.38); Ag (2.71, 1.92, 1.38)

* * *

# Snowman cut from copper, Cu36

Root-mean-square spreads of the atoms along three axes (Å): as cut 3.9 × 1.7 × 1.6, relaxed 2.4 × 2.1 × 1.6

Energy released: 8.7 eV, error not measured

As cut (Å):
Cu (-3.59, 0.01, 0.00); Cu (-1.81, -1.81, 0.04); Cu (-1.83, 0.01, -1.81); Cu (-1.78, -0.01, 1.80); Cu (-1.80, -0.01, 5.38); Cu (-1.80, 1.77, -0.00); Cu (-1.81, 1.82, 7.19); Cu (0.03, -3.59, -0.01); Cu (-0.02, -1.76, -1.78); Cu (-0.01, -1.76, 1.76); Cu (0.03, -1.82, 5.40); Cu (0.02, -1.79, 8.99); Cu (-0.03, 0.03, -3.59); Cu (-0.01, -0.02, -0.03); Cu (0.00, 0.00, 3.58); Cu (0.01, -0.01, 7.22); Cu (-0.00, 1.79, -1.80); Cu (-0.03, 1.83, 1.77); Cu (-0.02, 1.82, 5.39); Cu (0.02, 1.78, 8.99); Cu (-0.02, 3.59, -0.02); Cu (1.77, -1.77, -3.66); Cu (1.78, -1.82, -0.00); Cu (1.81, -1.83, 7.18); Cu (1.82, 0.01, -1.78); Cu (1.80, -0.01, 1.81); Cu (1.84, -0.02, 5.40); Cu (1.78, 0.01, 9.01); Cu (1.82, 1.82, -3.62); Cu (1.81, 1.80, -0.00); Cu (1.84, 1.82, 3.56); Cu (1.84, 1.79, 7.22); Cu (1.80, 3.59, -1.80); Cu (3.56, -1.80, -1.82); Cu (3.58, 0.01, 0.03); Cu (3.59, 1.79, -1.79)

Relaxed (Å):
Cu -3.03 -1.83 1.34
Cu -1.43 -0.14 1.37
Cu -1.91 -1.18 -0.80
Cu -3.00 0.61 2.98
Cu -0.64 1.41 3.21
Cu -3.50 0.45 0.38
Cu -1.53 0.32 5.17
Cu -0.22 -2.27 1.53
Cu 0.38 -0.60 -0.28
Cu 0.95 -0.24 2.13
Cu -1.89 -1.51 3.44
Cu -1.09 -2.11 5.75
Cu -0.18 -0.20 -2.50
Cu 0.16 1.67 0.90
Cu 1.83 2.06 2.67
Cu 0.29 -0.91 4.25
Cu -1.45 1.21 -0.90
Cu -2.12 2.30 1.30
Cu 1.15 1.35 4.88
Cu 0.68 -0.43 6.51
Cu -0.50 3.50 -0.37
Cu 2.44 -0.31 -1.61
Cu 2.36 -1.67 0.70
Cu -0.19 -3.29 3.77
Cu 2.35 0.78 0.50
Cu 3.44 -0.22 2.51
Cu 1.96 -2.28 3.05
Cu 1.42 -2.60 5.52
Cu 1.00 1.70 -1.43
Cu -0.03 3.65 2.12
Cu 3.61 1.57 4.17
Cu 2.65 -0.58 4.81
Cu 1.97 3.22 0.44
Cu 4.43 -0.15 0.16
Cu 4.05 2.02 1.58
Cu 3.58 1.96 -1.04

* * *

# Spider cut from germanium, Ge50H40, heated, 1.5 ps at each temperature

| temperature (K) | bonds left from before heating | pieces | outcome |
| --- | --- | --- | --- |
| 300 | 100% | 1 | holds its shape |
| 700 | 100% | 1 | holds its shape |
| 1100 | 100% | 1 | holds its shape |
| 1600 | 100% | 1 | holds its shape |
| 2200 | 92% | 2 | loses a piece |

Pieces at the end of 2200 K: Ge50H39 and H